Computed enthalpies of isomers of C11H14FNO3S (gas phase, 298.15 K, from a machine-learned potential, ±3 kJ/mol)

| isomer | relative enthalpy (kJ/mol) |
| --- | --- |
| Cc1cc(S(N)(=O)=O)c(C(=O)C(C)C)cc1F | 0.0 |
| CN(CS(C)(=O)=O)C(=O)Cc1ccc(F)cc1 | 21.7 |
| CO/C(CS(C)(=O)=O)=N/Cc1ccc(F)cc1 | 101.0 |